## Bond lengths and angles, computed (gas phase, atoms numbered as in the SMILES, hydrogens last)

### C#C/C=C/CO

{"bond": "C1#C2", "length_angstrom": 1.207}
{"bond": "C2-C3", "length_angstrom": 1.425}
{"bond": "C3=C4", "length_angstrom": 1.339}
{"bond": "C4-C5", "length_angstrom": 1.493}
{"bond": "C5-O6", "length_angstrom": 1.421}

{"angle": "C1-C2-C3", "value_degrees": 178.6}
{"angle": "C2-C3-C4", "value_degrees": 123.7}
{"angle": "C3-C4-C5", "value_degrees": 122.8}
{"angle": "C4-C5-O6", "value_degrees": 111.8}

### C#C/C=C\CO

{"bond": "C1#C2", "length_angstrom": 1.208}
{"bond": "C2-C3", "length_angstrom": 1.427}
{"bond": "C3=C4", "length_angstrom": 1.341}
{"bond": "C4-C5", "length_angstrom": 1.493}
{"bond": "C5-O6", "length_angstrom": 1.423}

{"angle": "C1-C2-C3", "value_degrees": 178.2}
{"angle": "C2-C3-C4", "value_degrees": 124.2}
{"angle": "C3-C4-C5", "value_degrees": 124.9}
{"angle": "C4-C5-O6", "value_degrees": 111.3}

### C=C[C@@H]1CNC[C@@H]2CCC[C@H]21

{"bond": "C1=C2", "length_angstrom": 1.332}
{"bond": "C2-C3", "length_angstrom": 1.495}
{"bond": "C3-C4", "length_angstrom": 1.533}
{"bond": "C4-N5", "length_angstrom": 1.459}
{"bond": "N5-C6", "length_angstrom": 1.461}
{"bond": "C6-C7", "length_angstrom": 1.512}
{"bond": "C7-C8", "length_angstrom": 1.523}
{"bond": "C8-C9", "length_angstrom": 1.550}
{"bond": "C9-C10", "length_angstrom": 1.550}
{"bond": "C10-C11", "length_angstrom": 1.524}
{"bond": "C11-C3", "length_angstrom": 1.524}
{"bond": "C11-C7", "length_angstrom": 1.524}

{"angle": "C1-C2-C3", "value_degrees": 124.7}
{"angle": "C2-C3-C4", "value_degrees": 110.9}
{"angle": "C2-C3-C11", "value_degrees": 112.1}
{"angle": "C4-C3-C11", "value_degrees": 107.5}
{"angle": "C3-C4-N5", "value_degrees": 110.8}
{"angle": "C4-N5-C6", "value_degrees": 112.8}
{"angle": "N5-C6-C7", "value_degrees": 107.6}
{"angle": "C6-C7-C8", "value_degrees": 118.9}
{"angle": "C6-C7-C11", "value_degrees": 110.5}
{"angle": "C8-C7-C11", "value_degrees": 102.3}
{"angle": "C7-C8-C9", "value_degrees": 104.0}
{"angle": "C8-C9-C10", "value_degrees": 106.1}
{"angle": "C9-C10-C11", "value_degrees": 104.0}
{"angle": "C10-C11-C3", "value_degrees": 118.9}

### C=C[C@@H]1CNC[C@H]2CCC[C@H]21

{"bond": "C1=C2", "length_angstrom": 1.333}
{"bond": "C2-C3", "length_angstrom": 1.496}
{"bond": "C3-C4", "length_angstrom": 1.527}
{"bond": "C4-N5", "length_angstrom": 1.455}
{"bond": "N5-C6", "length_angstrom": 1.456}
{"bond": "C6-C7", "length_angstrom": 1.520}
{"bond": "C7-C8", "length_angstrom": 1.537}
{"bond": "C8-C9", "length_angstrom": 1.547}
{"bond": "C9-C10", "length_angstrom": 1.542}
{"bond": "C10-C11", "length_angstrom": 1.528}
{"bond": "C11-C3", "length_angstrom": 1.538}
{"bond": "C11-C7", "length_angstrom": 1.535}

{"angle": "C1-C2-C3", "value_degrees": 124.8}
{"angle": "C2-C3-C4", "value_degrees": 110.8}
{"angle": "C2-C3-C11", "value_degrees": 110.9}
{"angle": "C4-C3-C11", "value_degrees": 109.8}
{"angle": "C3-C4-N5", "value_degrees": 109.4}
{"angle": "C4-N5-C6", "value_degrees": 111.1}
{"angle": "N5-C6-C7", "value_degrees": 109.9}
{"angle": "C6-C7-C8", "value_degrees": 114.9}
{"angle": "C6-C7-C11", "value_degrees": 113.3}
{"angle": "C8-C7-C11", "value_degrees": 103.9}
{"angle": "C7-C8-C9", "value_degrees": 105.8}
{"angle": "C8-C9-C10", "value_degrees": 105.8}
{"angle": "C9-C10-C11", "value_degrees": 104.4}
{"angle": "C10-C11-C3", "value_degrees": 112.1}